A distorted molecule: calculated positions (Å), displacements from the relaxed shape (Å), forces (eV/Å, ±0.009) and work on the way back, half of force times distance (eV); atoms in the order of the SMILES, hydrogens last

# CS(=O)(=O)O[C@@H]1C[C@@H](C=O)CO1

| atom | x (Å) | y (Å) | z (Å) | dx (Å) | dy (Å) | dz (Å) | Fx (eV/Å) | Fy (eV/Å) | Fz (eV/Å) | work (eV) |
| --- | --- | --- | --- | --- | --- | --- | --- | --- | --- | --- |
| C1 | 1.125 | 2.323 | 1.581 | -0.049 | -0.075 | 0.082 | 2.132 | 8.785 | -3.301 | 0.517 |
| S2 | 0.756 | 1.118 | 2.514 | 0.011 | 0.146 | 0.081 | -2.092 | -9.006 | 2.354 | 0.574 |
| O3 | 1.813 | 0.614 | 3.333 | -0.033 | 0.004 | 0.083 | -0.187 | 1.490 | -0.344 | 0.008 |
| O4 | -0.588 | 1.111 | 2.991 | -0.034 | -0.050 | 0.005 | 0.360 | 1.509 | 0.419 | 0.043 |
| O5 | 0.694 | -0.104 | 1.358 | 0.027 | 0.060 | 0.036 | 0.401 | 0.348 | 0.548 | -0.026 |
| C6 | -0.483 | -0.206 | 0.577 | 0.070 | 0.092 | 0.023 | -2.995 | -2.636 | 2.792 | 0.194 |
| C7 | -0.603 | -1.702 | -0.042 | -0.101 | -0.028 | 0.064 | 3.293 | 1.591 | -1.001 | 0.221 |
| C8 | -0.195 | -1.396 | -1.527 | 0.015 | -0.033 | 0.050 | -1.063 | 2.514 | 1.231 | 0.019 |
| C9 | -1.268 | -1.558 | -2.484 | 0.148 | -0.003 | -0.013 | -7.308 | -1.351 | 4.533 | 0.568 |
| O10 | -2.422 | -1.957 | -2.007 | 0.047 | 0.063 | 0.113 | 4.133 | 1.245 | -3.021 | 0.034 |
| C11 | 0.252 | 0.089 | -1.538 | 0.072 | -0.028 | 0.011 | -7.435 | 0.776 | -0.626 | 0.282 |
| O12 | -0.519 | 0.728 | -0.351 | 0.066 | 0.079 | 0.117 | 1.663 | 0.006 | -4.737 | 0.222 |
| H13 | 2.086 | 2.273 | 1.047 | -0.030 | 0.068 | 0.053 | -0.541 | -0.862 | 0.062 | 0.020 |
| H14 | 1.353 | 3.300 | 2.161 | 0.070 | 0.089 | -0.051 | -0.568 | -1.645 | -0.060 | 0.092 |
| H15 | 0.322 | 2.707 | 0.902 | -0.055 | 0.107 | 0.112 | 0.530 | -1.144 | 0.523 | 0.046 |
| H16 | -1.433 | -0.014 | 1.164 | -0.042 | 0.099 | -0.052 | 1.380 | -0.360 | 0.119 | 0.050 |
| H17 | 0.209 | -2.322 | 0.357 | -0.061 | -0.041 | 0.001 | -0.407 | 0.154 | 0.365 | -0.009 |
| H18 | -1.538 | -2.213 | -0.015 | -0.077 | -0.037 | -0.001 | -0.651 | 0.206 | 0.288 | -0.021 |
| H19 | 0.510 | -1.885 | -2.076 | -0.089 | 0.081 | -0.083 | 3.103 | -2.040 | -0.268 | 0.210 |
| H20 | -1.208 | -1.186 | -3.460 | 0.062 | 0.037 | 0.056 | 0.268 | 0.209 | -1.795 | 0.038 |
| H21 | 1.206 | 0.244 | -1.471 | -0.040 | 0.004 | -0.116 | 5.533 | 0.753 | 0.900 | 0.161 |
| H22 | -0.138 | 0.638 | -2.448 | -0.048 | -0.030 | -0.001 | 0.451 | -0.540 | 1.020 | 0.003 |

Sum of the work: 3.245 eV. Energy above the relaxed shape: 3.183 eV